# Bond dissociation enthalpies (computed, gas phase, 298.15 K, machine-learned potential, ±0.5 kcal/mol)

## CSC1C(C#N)NCC1(CN)B(O)O

{"bond": "C-S", "radicals_formed": "C[S] + N#CC1[CH]C(CN)(B(O)O)CN1", "bond_dissociation_enthalpy_kcal_per_mol": 70.0}
{"bond": "C-S", "radicals_formed": "methyl radical, [CH3] + N#CC1NCC(CN)(B(O)O)C1[S]", "bond_dissociation_enthalpy_kcal_per_mol": 75.0}
{"bond": "C-C", "radicals_formed": "CSC1[C](B(O)O)CNC1C#N + [CH2]N", "bond_dissociation_enthalpy_kcal_per_mol": 78.1}
{"bond": "C-H", "radicals_formed": "CSC1[C](C#N)NCC1(CN)B(O)O + hydrogen atom, [H]", "bond_dissociation_enthalpy_kcal_per_mol": 82.4}
{"bond": "C-N", "radicals_formed": "[CH2]C1(B(O)O)CNC(C#N)C1SC + amino radical, [NH2]", "bond_dissociation_enthalpy_kcal_per_mol": 86.8}
{"bond": "C-H", "radicals_formed": "CS[C]1C(C#N)NCC1(CN)B(O)O + hydrogen atom, [H]", "bond_dissociation_enthalpy_kcal_per_mol": 89.7}
{"bond": "C-H", "radicals_formed": "CSC1C(C#N)NCC1([CH]N)B(O)O + hydrogen atom, [H]", "bond_dissociation_enthalpy_kcal_per_mol": 92.2}
{"bond": "C-H", "radicals_formed": "CSC1C(C#N)N[CH]C1(CN)B(O)O + hydrogen atom, [H]", "bond_dissociation_enthalpy_kcal_per_mol": 93.1}
{"bond": "C-H", "radicals_formed": "[CH2]SC1C(C#N)NCC1(CN)B(O)O + hydrogen atom, [H]", "bond_dissociation_enthalpy_kcal_per_mol": 94.5}
{"bond": "N-H", "radicals_formed": "CSC1C(C#N)[N]CC1(CN)B(O)O + hydrogen atom, [H]", "bond_dissociation_enthalpy_kcal_per_mol": 97.4}
{"bond": "C-B", "radicals_formed": "CSC1[C](CN)CNC1C#N + O[B]O", "bond_dissociation_enthalpy_kcal_per_mol": 100.8}
{"bond": "N-H", "radicals_formed": "CSC1C(C#N)NCC1(C[NH])B(O)O + hydrogen atom, [H]", "bond_dissociation_enthalpy_kcal_per_mol": 101.3}
{"bond": "C-C", "radicals_formed": "CSC1[CH]NCC1(CN)B(O)O + [C]#N", "bond_dissociation_enthalpy_kcal_per_mol": 110.2}
{"bond": "O-H", "radicals_formed": "CSC1C(C#N)NCC1(CN)B([O])O + hydrogen atom, [H]", "bond_dissociation_enthalpy_kcal_per_mol": 116.7}
{"bond": "B-O", "radicals_formed": "CSC1C(C#N)NCC1([B]O)CN + hydroxyl radical, [OH]", "bond_dissociation_enthalpy_kcal_per_mol": 154.2}

## CSC1C(C)CC1CF

{"bond": "C-S", "radicals_formed": "methyl radical, [CH3] + CC1CC(CF)C1[S]", "bond_dissociation_enthalpy_kcal_per_mol": 72.6}
{"bond": "C-S", "radicals_formed": "C[S] + CC1[CH]C(CF)C1", "bond_dissociation_enthalpy_kcal_per_mol": 76.3}
{"bond": "C-C", "radicals_formed": "CSC1[CH]CC1CF + methyl radical, [CH3]", "bond_dissociation_enthalpy_kcal_per_mol": 91.3}
{"bond": "C-H", "radicals_formed": "[CH2]SC1C(C)CC1CF + hydrogen atom, [H]", "bond_dissociation_enthalpy_kcal_per_mol": 93.1}
{"bond": "C-C", "radicals_formed": "CSC1[CH]CC1C + [CH2]F", "bond_dissociation_enthalpy_kcal_per_mol": 93.6}
{"bond": "C-H", "radicals_formed": "CS[C]1C(C)CC1CF + hydrogen atom, [H]", "bond_dissociation_enthalpy_kcal_per_mol": 94.0}
{"bond": "C-H", "radicals_formed": "CSC1[C](C)CC1CF + hydrogen atom, [H]", "bond_dissociation_enthalpy_kcal_per_mol": 97.4}
{"bond": "C-H", "radicals_formed": "CSC1C(C)CC1[CH]F + hydrogen atom, [H]", "bond_dissociation_enthalpy_kcal_per_mol": 98.3}
{"bond": "C-H", "radicals_formed": "CSC1[C](CF)CC1C + hydrogen atom, [H]", "bond_dissociation_enthalpy_kcal_per_mol": 99.2}
{"bond": "C-H", "radicals_formed": "[CH2]C1CC(CF)C1SC + hydrogen atom, [H]", "bond_dissociation_enthalpy_kcal_per_mol": 100.3}
{"bond": "C-H", "radicals_formed": "CSC1C(C)[CH]C1CF + hydrogen atom, [H]", "bond_dissociation_enthalpy_kcal_per_mol": 101.6}
{"bond": "C-F", "radicals_formed": "[CH2]C1CC(C)C1SC + fluorine atom, [F]", "bond_dissociation_enthalpy_kcal_per_mol": 112.3}

## CSC1C(C)CC1N(C)C

{"bond": "C-S", "radicals_formed": "methyl radical, [CH3] + CC1CC(N(C)C)C1[S]", "bond_dissociation_enthalpy_kcal_per_mol": 72.7}
{"bond": "C-S", "radicals_formed": "C[S] + CC1[CH]C(N(C)C)C1", "bond_dissociation_enthalpy_kcal_per_mol": 76.8}
{"bond": "C-N", "radicals_formed": "C[N]C1CC(C)C1SC + methyl radical, [CH3]", "bond_dissociation_enthalpy_kcal_per_mol": 78.8}
{"bond": "C-N", "radicals_formed": "CSC1[CH]CC1C + C[N]C", "bond_dissociation_enthalpy_kcal_per_mol": 83.0}
{"bond": "C-H", "radicals_formed": "CSC1[C](N(C)C)CC1C + hydrogen atom, [H]", "bond_dissociation_enthalpy_kcal_per_mol": 90.9}
{"bond": "C-C", "radicals_formed": "CSC1[CH]CC1N(C)C + methyl radical, [CH3]", "bond_dissociation_enthalpy_kcal_per_mol": 91.6}
{"bond": "C-H", "radicals_formed": "[CH2]SC1C(C)CC1N(C)C + hydrogen atom, [H]", "bond_dissociation_enthalpy_kcal_per_mol": 93.0}
{"bond": "C-H", "radicals_formed": "[CH2]N(C)C1CC(C)C1SC + hydrogen atom, [H]", "bond_dissociation_enthalpy_kcal_per_mol": 93.1}
{"bond": "C-H", "radicals_formed": "CS[C]1C(C)CC1N(C)C + hydrogen atom, [H]", "bond_dissociation_enthalpy_kcal_per_mol": 95.2}
{"bond": "C-H", "radicals_formed": "CSC1[C](C)CC1N(C)C + hydrogen atom, [H]", "bond_dissociation_enthalpy_kcal_per_mol": 97.2}
{"bond": "C-H", "radicals_formed": "[CH2]C1CC(N(C)C)C1SC + hydrogen atom, [H]", "bond_dissociation_enthalpy_kcal_per_mol": 100.2}
{"bond": "C-H", "radicals_formed": "CSC1C(C)[CH]C1N(C)C + hydrogen atom, [H]", "bond_dissociation_enthalpy_kcal_per_mol": 102.1}

## CSC1C(NO)C1NO

{"bond": "N-O", "radicals_formed": "CSC1C([NH])C1NO + hydroxyl radical, [OH]", "bond_dissociation_enthalpy_kcal_per_mol": 59.3}
{"bond": "C-S", "radicals_formed": "methyl radical, [CH3] + ONC1C([S])C1NO", "bond_dissociation_enthalpy_kcal_per_mol": 71.4}
{"bond": "O-H", "radicals_formed": "CSC1C(N[O])C1NO + hydrogen atom, [H]", "bond_dissociation_enthalpy_kcal_per_mol": 77.9}
{"bond": "C-N", "radicals_formed": "CSC1[CH]C1NO + [NH]O", "bond_dissociation_enthalpy_kcal_per_mol": 78.8}
{"bond": "N-H", "radicals_formed": "CSC1C([N]O)C1NO + hydrogen atom, [H]", "bond_dissociation_enthalpy_kcal_per_mol": 81.7}
{"bond": "C-S", "radicals_formed": "C[S] + ONC1[CH]C1NO", "bond_dissociation_enthalpy_kcal_per_mol": 84.9}
{"bond": "C-H", "radicals_formed": "[CH2]SC1C(NO)C1NO + hydrogen atom, [H]", "bond_dissociation_enthalpy_kcal_per_mol": 96.4}
{"bond": "C-H", "radicals_formed": "CS[C]1C(NO)C1NO + hydrogen atom, [H]", "bond_dissociation_enthalpy_kcal_per_mol": 98.4}
{"bond": "C-H", "radicals_formed": "CSC1[C](NO)C1NO + hydrogen atom, [H]", "bond_dissociation_enthalpy_kcal_per_mol": 101.7}